Relaxed molecules: calculated positions (Å); atoms in the order of the SMILES, hydrogens last

atom x y z
C1 0.301 -0.524 -1.725
C2 0.261 -0.310 -0.227
N3 -0.216 1.049 0.043
N4 0.022 1.409 1.408
C5 -0.630 -1.355 0.451
O6 -0.923 -2.394 -0.077
O7 -1.021 -1.063 1.694
H8 1.009 0.163 -2.189
H9 -0.687 -0.360 -2.153
H10 0.602 -1.543 -1.946
H11 1.269 -0.460 0.190
H12 0.279 1.680 -0.577
H13 0.989 1.679 1.565
H14 -0.571 2.197 1.627
H15 -0.684 -0.169 1.916

Bonds of each atom but hydrogen, with their lengths:
C1: C2 1.514, H8 1.090, H9 1.089, H10 1.085
C2: C1 1.514, N3 1.465, C5 1.532, H11 1.101
N3: C2 1.465, N4 1.432, H12 1.014
N4: N3 1.432, H13 1.016, H14 1.010
C5: C2 1.532, O6 1.202, O7 1.335
O6: C5 1.202
O7: C5 1.335, H15 0.981

Double bond: C5=O6

SMILES: C[C@@H](NN)C(=O)O

---

atom x y z
C1 0.109 -1.368 2.549
C2 -0.406 -0.698 1.282
C3 -1.335 -1.657 0.531
C4 -1.163 0.584 1.640
C5 0.770 -0.344 0.379
O6 1.916 -0.610 0.676
C7 0.458 0.359 -0.903
C8 1.441 0.847 -1.660
C9 1.219 1.560 -2.949
O10 -0.123 1.806 -3.143
F11 1.914 2.763 -2.908
H12 0.798 -0.715 3.083
H13 -0.731 -1.603 3.204
H14 0.640 -2.289 2.317
H15 -2.162 -1.942 1.183
H16 -1.759 -1.204 -0.364
H17 -0.807 -2.565 0.240
H18 -2.007 0.337 2.286
H19 -0.519 1.281 2.176
H20 -1.554 1.090 0.758
H21 -0.570 0.488 -1.207
H22 2.470 0.726 -1.350
H23 1.652 1.008 -3.787
H24 -0.244 2.144 -4.033

Bonds of each atom but hydrogen, with their lengths:
C1: C2 1.523, H12 1.089, H13 1.091, H14 1.088
C2: C1 1.523, C3 1.532, C4 1.531, C5 1.524
C3: C2 1.532, H15 1.091, H16 1.089, H17 1.090
C4: C2 1.531, H18 1.091, H19 1.090, H20 1.089
C5: C2 1.524, O6 1.213, C7 1.495
O6: C5 1.213
C7: C5 1.495, C8 1.333, H21 1.080
C8: C7 1.333, C9 1.490, H22 1.081
C9: C8 1.490, O10 1.378, F11 1.390, H23 1.093
O10: C9 1.378, H24 0.960
F11: C9 1.390

Double bonds: C5=O6, C7=C8

SMILES: CC(C)(C)C(=O)/C=C/[C@@H](O)F

---

atom x y z
O1 3.477 1.145 0.207
N2 2.683 0.476 0.811
C3 1.943 -0.504 -0.067
C4 2.059 -1.870 0.578
Br5 3.899 -2.488 0.569
C6 0.512 -0.045 -0.120
C7 -0.094 0.200 -1.351
C8 -1.412 0.629 -1.418
C9 -2.105 0.817 -0.233
N10 -3.497 1.281 -0.293
O11 -4.091 1.422 0.765
O12 -3.973 1.496 -1.398
C13 -1.529 0.592 1.007
C14 -0.213 0.157 1.058
H15 2.398 -0.491 -1.058
H16 1.747 -1.842 1.617
H17 1.479 -2.605 0.032
H18 0.468 0.056 -2.263
H19 -1.900 0.823 -2.360
H20 -2.107 0.761 1.903
H21 0.256 -0.009 2.017

Bonds of each atom but hydrogen, with their lengths:
O1: N2 1.201
N2: O1 1.201, C3 1.510
C3: N2 1.510, C4 1.515, C6 1.504, H15 1.091
C4: C3 1.515, Br5 1.941, H16 1.085, H17 1.084
Br5: C4 1.941
C6: C3 1.504, C7 1.394, C14 1.398
C7: C6 1.394, C8 1.388, H18 1.081
C8: C7 1.388, C9 1.386, H19 1.078
C9: C8 1.386, N10 1.469, C13 1.386
N10: C9 1.469, O11 1.222, O12 1.222
O11: N10 1.222
O12: N10 1.222
C13: C9 1.386, C14 1.387, H20 1.080
C14: C6 1.398, C13 1.387, H21 1.080

Double bonds: O1=N2, N10=O11
Aromatic bonds: C6:C7, C6:C14, C7:C8, C8:C9, C9:C13, C13:C14

SMILES: O=N[C@@H](CBr)c1ccc([N+](=O)[O-])cc1

---

atom x y z
F1 -2.188 -0.084 1.160
C2 -0.980 -0.637 1.277
F3 -0.520 -0.353 2.500
F4 -1.134 -1.965 1.221
C5 -0.070 -0.138 0.210
C6 -0.367 0.760 -0.771
N7 0.657 1.047 -1.634
C8 1.717 0.369 -1.303
S9 1.556 -0.656 0.068
H10 -1.327 1.234 -0.897
H11 2.655 0.425 -1.834

Bonds of each atom but hydrogen, with their lengths:
F1: C2 1.334
C2: F1 1.334, F3 1.337, F4 1.338, C5 1.488
F3: C2 1.337
F4: C2 1.338
C5: C2 1.488, C6 1.363, S9 1.712
C6: C5 1.363, N7 1.370, H10 1.078
N7: C6 1.370, C8 1.301
C8: N7 1.301, S9 1.719, H11 1.079
S9: C5 1.712, C8 1.719

Aromatic bonds: C5:C6, C5:S9, C6:N7, N7:C8, C8:S9

SMILES: FC(F)(F)c1cncs1

---

atom x y z
C1 -2.300 -2.995 0.630
C2 -1.727 -1.734 0.048
C3 -2.162 -0.479 0.470
C4 -1.616 0.684 -0.064
C5 -0.619 0.626 -1.035
C6 0.027 1.883 -1.547
C7 1.110 2.377 -0.608
O8 2.151 1.375 -0.573
S9 2.847 1.059 0.811
C10 1.737 -0.098 1.535
O11 4.054 0.391 0.479
O12 2.852 2.241 1.608
C13 -0.189 -0.628 -1.465
C14 -0.736 -1.789 -0.933
H15 -2.564 -3.703 -0.153
H16 -3.192 -2.787 1.217
H17 -1.576 -3.485 1.283
H18 -2.941 -0.410 1.218
H19 -1.975 1.648 0.278
H20 0.464 1.712 -2.531
H21 -0.712 2.680 -1.648
H22 1.561 3.303 -0.959
H23 0.721 2.540 0.396
H24 2.145 -0.347 2.510
H25 0.755 0.357 1.636
H26 1.686 -0.974 0.896
H27 0.587 -0.692 -2.217
H28 -0.388 -2.752 -1.285

Bonds of each atom but hydrogen, with their lengths:
C1: C2 1.502, H15 1.088, H16 1.088, H17 1.091
C2: C1 1.502, C3 1.394, C14 1.396
C3: C2 1.394, C4 1.391, H18 1.082
C4: C3 1.391, C5 1.393, H19 1.084
C5: C4 1.393, C6 1.503, C13 1.394
C6: C5 1.503, C7 1.516, H20 1.090, H21 1.092
C7: C6 1.516, O8 1.445, H22 1.088, H23 1.089
O8: C7 1.445, S9 1.581
S9: O8 1.581, C10 1.759, O11 1.419, O12 1.426
C10: S9 1.759, H24 1.086, H25 1.087, H26 1.085
O11: S9 1.419
O12: S9 1.426
C13: C5 1.394, C14 1.389, H27 1.082
C14: C2 1.396, C13 1.389, H28 1.083

Double bonds: S9=O11, S9=O12
Aromatic bonds: C2:C3, C2:C14, C3:C4, C4:C5, C5:C13, C13:C14

SMILES: Cc1ccc(CCOS(C)(=O)=O)cc1

---

atom x y z
C1 0.554 2.682 -1.856
C2 0.569 1.734 -0.910
C3 -0.580 1.480 -0.060
C4 -0.682 0.553 0.908
C5 0.402 -0.394 1.298
O6 0.710 -0.535 2.470
C7 1.077 -1.193 0.272
C8 2.217 -1.939 0.338
C9 2.401 -2.499 -0.956
C10 1.356 -2.057 -1.708
O11 0.539 -1.263 -0.980
C12 -1.889 0.472 1.775
C13 -3.167 -0.012 1.241
O14 -2.944 1.379 1.486
H15 -0.327 3.288 -2.023
H16 1.417 2.871 -2.477
H17 1.467 1.150 -0.761
H18 -1.429 2.144 -0.182
H19 2.830 -2.056 1.213
H20 3.195 -3.142 -1.289
H21 1.064 -2.220 -2.728
H22 -1.684 0.326 2.827
H23 -3.218 -0.284 0.194
H24 -3.881 -0.485 1.904

Bonds of each atom but hydrogen, with their lengths:
C1: C2 1.339, H15 1.082, H16 1.080
C2: C1 1.339, C3 1.452, H17 1.082
C3: C2 1.452, C4 1.344, H18 1.085
C4: C3 1.344, C5 1.491, C12 1.488
C5: C4 1.491, O6 1.220, C7 1.465
O6: C5 1.220
C7: C5 1.465, C8 1.364, O11 1.364
C8: C7 1.364, C9 1.422, H19 1.075
C9: C8 1.422, C10 1.361, H20 1.075
C10: C9 1.361, O11 1.352, H21 1.073
O11: C7 1.364, C10 1.352
C12: C4 1.488, C13 1.467, O14 1.421, H22 1.082
C13: C12 1.467, O14 1.430, H23 1.083, H24 1.083
O14: C12 1.421, C13 1.430

Double bonds: C1=C2, C3=C4, C5=O6
Aromatic bonds: C7:C8, C7:O11, C8:C9, C9:C10, C10:O11

SMILES: C=C/C=C(\C(=O)c1ccco1)[C@@H]1CO1